Vibrations, calculated (gas phase, harmonic):

CC#Cc1ccc(SC)o1, C8H8OS

Frequencies (harmonic, cm-1): 14, 40, 72, 86, 129, 154, 231, 263, 314, 343, 416, 438, 520, 553, 641, 677, 723, 806, 868, 919, 956, 978, 996, 1029, 1040, 1055, 1055, 1156, 1222, 1287, 1352, 1368, 1418, 1474, 1488, 1491, 1493, 1529, 1615, 2308, 3049, 3056, 3123, 3127, 3153, 3159, 3264, 3276
Zero-point energy: 357 kJ/mol
Entropy at 298.15 K (vibrations below 60 cm^-1 counted as 60): 440.1 J/(mol K)
Rotational constants (GHz): 2.752, 0.518, 0.456

CC(=O)Cc1ccc(C#N)o1, C8H7NO2

Frequencies (harmonic, cm-1): 30, 44, 81, 143, 148, 162, 290, 306, 379, 464, 468, 534, 553, 571, 642, 666, 760, 797, 817, 859, 882, 978, 991, 1016, 1036, 1049, 1169, 1222, 1248, 1263, 1276, 1319, 1399, 1403, 1454, 1470, 1485, 1568, 1637, 1780, 2283, 3046, 3055, 3116, 3138, 3170, 3266, 3278
Zero-point energy: 351 kJ/mol
Entropy at 298.15 K (vibrations below 60 cm^-1 counted as 60): 424.5 J/(mol K)
Rotational constants (GHz): 2.614, 0.612, 0.537

CC(=O)Cc1ccc(C(C)(C)C)o1, C11H16O2

Frequencies (harmonic, cm-1): 32, 37, 50, 87, 126, 142, 165, 225, 266, 277, 287, 301, 319, 341, 358, 393, 436, 462, 499, 532, 586, 650, 708, 758, 796, 804, 840, 848, 862, 948, 959, 967, 968, 985, 1019, 1025, 1044, 1053, 1055, 1157, 1183, 1224, 1241, 1247, 1258, 1279, 1319, 1323, 1389, 1396, 1398, 1406, 1428, 1452, 1469, 1483, 1485, 1495, 1496, 1508, 1509, 1526, 1610, 1656, 1778, 3031, 3032, 3036, 3044, 3054, 3107, 3110, 3112, 3113, 3114, 3115, 3120, 3124, 3166, 3254, 3268
Zero-point energy: 650 kJ/mol
Entropy at 298.15 K (vibrations below 60 cm^-1 counted as 60): 491.7 J/(mol K)
Rotational constants (GHz): 1.457, 0.465, 0.420